## Conformers (computed, gas phase, atoms numbered as in the SMILES, hydrogens last, ±0.004 eV)

### CCO[C@@H]1C[C@H]2NCC[C@@H](NC)[C@@H]2N[C@H](F)[C@@H]1C(C)(C)C

conformer	shape	relative energy (eV)
1	C1-C2-O3-C4 179°; C2-O3-C4-C5 -84°; C9-C10-N11-C12 -70°; C15-C17-C18-C19 -78°; C5 on C6 equatorial; N11 on C10 equatorial; N14 on C13 equatorial; hydrogen bond N14-H···N11 2.18 Å	0.000
2	C1-C2-O3-C4 85°; C2-O3-C4-C5 -145°; C9-C10-N11-C12 -70°; C15-C17-C18-C19 -80°; C5 on C6 equatorial; N11 on C10 equatorial; N14 on C13 equatorial; hydrogen bond N14-H···N11 2.18 Å	0.015
3	C1-C2-O3-C4 -180°; C2-O3-C4-C5 -150°; C9-C10-N11-C12 -70°; C15-C17-C18-C19 -53°; C5 on C6 equatorial; N11 on C10 equatorial; N14 on C13 equatorial; hydrogen bond N14-H···N11 2.18 Å	0.145
4	C1-C2-O3-C4 74°; C2-O3-C4-C5 -114°; C9-C10-N11-C12 79°; C15-C17-C18-C19 -87°; C5 on C6 equatorial; N11 on C10 equatorial; N14 on C13 equatorial	0.160
5	C1-C2-O3-C4 -83°; C2-O3-C4-C5 -88°; C9-C10-N11-C12 -71°; C15-C17-C18-C19 -168°; C5 on C6 equatorial; N11 on C10 equatorial; N14 on C13 equatorial; hydrogen bond N14-H···N11 2.19 Å	0.207

### CCO[C@@H]1C[C@@H]2NCC[C@]21O

conformer	shape	relative energy (eV)
1	C1-C2-O3-C4 -178°; C2-O3-C4-C5 178°; C9-C10-O11-H26 144°; hydrogen bond O11-H···O3 2.05 Å	0.000
2	C1-C2-O3-C4 -180°; C2-O3-C4-C5 -69°; C9-C10-O11-H26 125°; hydrogen bond O11-H···O3 2.08 Å	0.039
3	C1-C2-O3-C4 -69°; C2-O3-C4-C5 -167°; C9-C10-O11-H26 138°; hydrogen bond O11-H···O3 2.07 Å	0.040

### CCO[C@@H]1C[C@H]2NCC[C@@]21O

conformer	shape	relative energy (eV)
1	C1-C2-O3-C4 -177°; C2-O3-C4-C5 178°; C9-C10-O11-H26 75°; hydrogen bond O11-H···N7 2.08 Å	0.000
2	C1-C2-O3-C4 -180°; C2-O3-C4-C5 -83°; C9-C10-O11-H26 75°; hydrogen bond O11-H···N7 2.08 Å	0.036
3	C1-C2-O3-C4 83°; C2-O3-C4-C5 176°; C9-C10-O11-H26 75°; hydrogen bond O11-H···N7 2.08 Å	0.050
4	C1-C2-O3-C4 -70°; C2-O3-C4-C5 -165°; C9-C10-O11-H26 75°; hydrogen bond O11-H···N7 2.09 Å	0.054
5	C1-C2-O3-C4 -178°; C2-O3-C4-C5 178°; C9-C10-O11-H26 -73°	0.086

### CCO[C@@H]1C[C@@H]2O[C@H](C(F)(F)F)S[C@@]2(S)N1

conformer	shape	relative energy (eV)
1	C1-C2-O3-C4 -177°; C2-O3-C4-C5 -75°; O7-C8-C9-F10 179°; S13-C14-S15-H27 171°	0.000
2	C1-C2-O3-C4 -67°; C2-O3-C4-C5 -148°; O7-C8-C9-F10 179°; S13-C14-S15-H27 172°	0.034
3	C1-C2-O3-C4 -85°; C2-O3-C4-C5 -81°; O7-C8-C9-F10 -60°; S13-C14-S15-H27 171°	0.068
4	C1-C2-O3-C4 71°; C2-O3-C4-C5 -98°; O7-C8-C9-F10 -60°; S13-C14-S15-H27 -31°	0.081
5	C1-C2-O3-C4 179°; C2-O3-C4-C5 -175°; O7-C8-C9-F10 180°; S13-C14-S15-H27 -48°	0.099

### CCO[C@@H]1C[C@@H]2O[C@H](C(F)(F)F)S[C@]2(S)N1

conformer	shape	relative energy (eV)
1	C1-C2-O3-C4 178°; C2-O3-C4-C5 176°; O7-C8-C9-F10 -62°; S13-C14-S15-H27 40°	0.000
2	C1-C2-O3-C4 -171°; C2-O3-C4-C5 65°; O7-C8-C9-F10 61°; S13-C14-S15-H27 45°	0.017
3	C1-C2-O3-C4 177°; C2-O3-C4-C5 176°; O7-C8-C9-F10 -61°; S13-C14-S15-H27 -169°	0.028
4	C1-C2-O3-C4 108°; C2-O3-C4-C5 63°; O7-C8-C9-F10 -60°; S13-C14-S15-H27 47°	0.043
5	C1-C2-O3-C4 110°; C2-O3-C4-C5 62°; O7-C8-C9-F10 60°; S13-C14-S15-H27 -73°	0.115

### CCO[C@@H]1C[C@@H]2OCC[C@H](NC(C)=O)C[C@@H]2C[C@@H]2CCCC[C@@H]21

conformer	shape	relative energy (eV)
1	C1-C2-O3-C4 176°; C2-O3-C4-C5 -82°; C9-C10-N11-C12 77°; C10-N11-C12-C13 -178°; C17 on C18 axial; C4 on C23 equatorial	0.000
2	C1-C2-O3-C4 -83°; C2-O3-C4-C5 -83°; C9-C10-N11-C12 76°; C10-N11-C12-C13 -178°; C17 on C18 axial; C4 on C23 equatorial	0.041
3	C1-C2-O3-C4 178°; C2-O3-C4-C5 -80°; C9-C10-N11-C12 160°; C10-N11-C12-C13 -179°	0.111
4	C1-C2-O3-C4 -82°; C2-O3-C4-C5 -82°; C9-C10-N11-C12 76°; C10-N11-C12-C13 -177°	0.156
5	C1-C2-O3-C4 160°; C2-O3-C4-C5 34°; C9-C10-N11-C12 80°; C10-N11-C12-C13 179°; C17 on C18 axial; C4 on C23 equatorial	0.182